Enthalpies of homolysis, calculated (isolated molecules, 298.15 K, some bonds left out, ±2 kJ/mol):

**CC(C)c1cncc(N)c1**

{"bond": "C-H", "radicals_formed": "CC(C)c1[c]c(N)cnc1 + [H] (hydrogen atom)", "enthalpy_of_homolysis_kj_per_mol": 468}
{"bond": "C-H", "radicals_formed": "CC(C)c1[c]ncc(N)c1 + [H] (hydrogen atom)", "enthalpy_of_homolysis_kj_per_mol": 449}
{"bond": "C-H", "radicals_formed": "CC(C)c1cn[c]c(N)c1 + [H] (hydrogen atom)", "enthalpy_of_homolysis_kj_per_mol": 445}
{"bond": "C-N", "radicals_formed": "CC(C)c1c[c]cnc1 + [NH2] (amino radical)", "enthalpy_of_homolysis_kj_per_mol": 435}
{"bond": "C-H", "radicals_formed": "[CH2]C(C)c1cncc(N)c1 + [H] (hydrogen atom)", "enthalpy_of_homolysis_kj_per_mol": 425}
{"bond": "C-C", "radicals_formed": "C[CH]C (isopropyl radical) + Nc1c[c]cnc1", "enthalpy_of_homolysis_kj_per_mol": 423}
{"bond": "N-H", "radicals_formed": "CC(C)c1cncc([NH])c1 + [H] (hydrogen atom)", "enthalpy_of_homolysis_kj_per_mol": 381}
{"bond": "C-H", "radicals_formed": "C[C](C)c1cncc(N)c1 + [H] (hydrogen atom)", "enthalpy_of_homolysis_kj_per_mol": 364}
{"bond": "C-C", "radicals_formed": "[CH3] (methyl radical) + C[CH]c1cncc(N)c1", "enthalpy_of_homolysis_kj_per_mol": 320}

**CS(=O)(=O)Cc1cccc(B(O)O)c1**

{"bond": "B-O", "radicals_formed": "CS(=O)(=O)Cc1cccc([B]O)c1 + [OH] (hydroxyl radical)", "enthalpy_of_homolysis_kj_per_mol": 625}
{"bond": "C-B", "radicals_formed": "CS(=O)(=O)Cc1c[c]ccc1 + O[B]O", "enthalpy_of_homolysis_kj_per_mol": 495}
{"bond": "O-H", "radicals_formed": "CS(=O)(=O)Cc1cccc(B([O])O)c1 + [H] (hydrogen atom)", "enthalpy_of_homolysis_kj_per_mol": 486}
{"bond": "C-H", "radicals_formed": "CS(=O)(=O)Cc1c[c]cc(B(O)O)c1 + [H] (hydrogen atom)", "enthalpy_of_homolysis_kj_per_mol": 471}
{"bond": "C-H", "radicals_formed": "CS(=O)(=O)Cc1[c]ccc(B(O)O)c1 + [H] (hydrogen atom)", "enthalpy_of_homolysis_kj_per_mol": 471}
{"bond": "C-H", "radicals_formed": "CS(=O)(=O)Cc1[c]c(B(O)O)ccc1 + [H] (hydrogen atom)", "enthalpy_of_homolysis_kj_per_mol": 465}
{"bond": "C-H", "radicals_formed": "CS(=O)(=O)Cc1cc[c]c(B(O)O)c1 + [H] (hydrogen atom)", "enthalpy_of_homolysis_kj_per_mol": 464}
{"bond": "C-C", "radicals_formed": "[CH2]S(C)(=O)=O + OB(O)c1c[c]ccc1", "enthalpy_of_homolysis_kj_per_mol": 449}
{"bond": "C-H", "radicals_formed": "[CH2]S(=O)(=O)Cc1cccc(B(O)O)c1 + [H] (hydrogen atom)", "enthalpy_of_homolysis_kj_per_mol": 440}
{"bond": "C-H", "radicals_formed": "CS(=O)(=O)[CH]c1cccc(B(O)O)c1 + [H] (hydrogen atom)", "enthalpy_of_homolysis_kj_per_mol": 384}
{"bond": "C-S", "radicals_formed": "[CH3] (methyl radical) + O=[S](=O)Cc1cccc(B(O)O)c1", "enthalpy_of_homolysis_kj_per_mol": 305}
{"bond": "C-S", "radicals_formed": "C[S](=O)=O + [CH2]c1cccc(B(O)O)c1", "enthalpy_of_homolysis_kj_per_mol": 258}

**NNc1c(F)cccc1CC1(Br)CCNC1**

{"bond": "C-F", "radicals_formed": "NNc1[c]cccc1CC1(Br)CCNC1 + [F] (fluorine atom)", "enthalpy_of_homolysis_kj_per_mol": 512}
{"bond": "C-H", "radicals_formed": "NNc1c(F)[c]ccc1CC1(Br)CCNC1 + [H] (hydrogen atom)", "enthalpy_of_homolysis_kj_per_mol": 482}
{"bond": "C-H", "radicals_formed": "NNc1c(F)c[c]cc1CC1(Br)CCNC1 + [H] (hydrogen atom)", "enthalpy_of_homolysis_kj_per_mol": 475}
{"bond": "C-H", "radicals_formed": "NNc1c(CC2(Br)CCNC2)[c]ccc1F + [H] (hydrogen atom)", "enthalpy_of_homolysis_kj_per_mol": 471}
{"bond": "C-C", "radicals_formed": "NNc1[c]cccc1F + [CH2]C1(Br)CCNC1", "enthalpy_of_homolysis_kj_per_mol": 414}
{"bond": "C-H", "radicals_formed": "NNc1c(F)cccc1CC1(Br)[CH]CNC1 + [H] (hydrogen atom)", "enthalpy_of_homolysis_kj_per_mol": 395}
{"bond": "N-H", "radicals_formed": "NNc1c(F)cccc1CC1(Br)CC[N]C1 + [H] (hydrogen atom)", "enthalpy_of_homolysis_kj_per_mol": 389}
{"bond": "C-H", "radicals_formed": "NNc1c(F)cccc1CC1(Br)C[CH]NC1 + [H] (hydrogen atom)", "enthalpy_of_homolysis_kj_per_mol": 387}
{"bond": "C-H", "radicals_formed": "NNc1c(F)cccc1[CH]C1(Br)CCNC1 + [H] (hydrogen atom)", "enthalpy_of_homolysis_kj_per_mol": 373}
{"bond": "N-H", "radicals_formed": "[NH]Nc1c(F)cccc1CC1(Br)CCNC1 + [H] (hydrogen atom)", "enthalpy_of_homolysis_kj_per_mol": 348}
{"bond": "C-N", "radicals_formed": "[NH]N + Fc1[c]c(CC2(Br)CCNC2)ccc1", "enthalpy_of_homolysis_kj_per_mol": 346}
{"bond": "C-C", "radicals_formed": "[CH2]c1cccc(F)c1NN + Br[C]1CCNC1", "enthalpy_of_homolysis_kj_per_mol": 320}
{"bond": "N-H", "radicals_formed": "N[N]c1c(F)cccc1CC1(Br)CCNC1 + [H] (hydrogen atom)", "enthalpy_of_homolysis_kj_per_mol": 315}
{"bond": "C-Br", "radicals_formed": "NNc1c(F)cccc1C[C]1CCNC1 + [Br] (bromine atom)", "enthalpy_of_homolysis_kj_per_mol": 290}
{"bond": "N-N", "radicals_formed": "[NH2] (amino radical) + [NH]c1c(F)cccc1CC1(Br)CCNC1", "enthalpy_of_homolysis_kj_per_mol": 205}

**CC(C)CN=CCCO**

{"bond": "O-H", "radicals_formed": "CC(C)CN=CCC[O] + [H] (hydrogen atom)", "enthalpy_of_homolysis_kj_per_mol": 455}
{"bond": "C-H", "radicals_formed": "[CH2]C(C)CN=CCCO + [H] (hydrogen atom)", "enthalpy_of_homolysis_kj_per_mol": 428}
{"bond": "C-O", "radicals_formed": "[CH2]CC=NCC(C)C + [OH] (hydroxyl radical)", "enthalpy_of_homolysis_kj_per_mol": 410}
{"bond": "C-H", "radicals_formed": "C[C](C)CN=CCCO + [H] (hydrogen atom)", "enthalpy_of_homolysis_kj_per_mol": 409}
{"bond": "C-H", "radicals_formed": "CC(C)CN=[C]CCO + [H] (hydrogen atom)", "enthalpy_of_homolysis_kj_per_mol": 407}
{"bond": "C-H", "radicals_formed": "CC(C)CN=CC[CH]O + [H] (hydrogen atom)", "enthalpy_of_homolysis_kj_per_mol": 396}
{"bond": "C-C", "radicals_formed": "[CH]=NCC(C)C + [CH2]CO", "enthalpy_of_homolysis_kj_per_mol": 392}
{"bond": "C-C", "radicals_formed": "[CH3] (methyl radical) + C[CH]CN=CCCO", "enthalpy_of_homolysis_kj_per_mol": 376}
{"bond": "C-H", "radicals_formed": "CC(C)CN=C[CH]CO + [H] (hydrogen atom)", "enthalpy_of_homolysis_kj_per_mol": 373}
{"bond": "C-H", "radicals_formed": "CC(C)[CH]N=CCCO + [H] (hydrogen atom)", "enthalpy_of_homolysis_kj_per_mol": 367}
{"bond": "C-C", "radicals_formed": "[CH2]C=NCC(C)C + [CH2]O", "enthalpy_of_homolysis_kj_per_mol": 330}
{"bond": "C-C", "radicals_formed": "C[CH]C (isopropyl radical) + [CH2]N=CCCO", "enthalpy_of_homolysis_kj_per_mol": 326}
{"bond": "C-N", "radicals_formed": "[CH2]C(C)C + [N]=CCCO", "enthalpy_of_homolysis_kj_per_mol": 326}